# Heats of reaction (computed, gas phase, 298.15 K, ±1 kcal/mol)

| reaction | type | reaction enthalpy (kcal/mol) | Gibbs energy of reaction (kcal/mol) |
| --- | --- | --- | --- |
| CS(=O)(=O)COC(=O)c1cccc(C(=O)O)c1 + O[N+](=O)[O-] = CS(=O)(=O)COC(=O)c1cccc(C(=O)O)c1[N+](=O)[O-] + O | nitration of the aromatic ring with nitric acid | -18.5 | -16.5 |
| CS(=O)(=O)COC(=O)c1cccc(C(=O)O)c1 + ClCl = CS(=O)(=O)COC(=O)c1cc(C(=O)O)ccc1Cl + Cl | chlorination of the aromatic ring | -24.1 | -23.5 |
| CS(=O)(=O)COC(=O)c1cccc(C(=O)O)c1 + O = CS(=O)(=O)CO + O=C(O)c1cccc(C(=O)O)c1 | hydrolysis of the C(=O)-O bond | -0.5 | -2.3 |
| CS(=O)(=O)COC(=O)c1cccc(C(=O)O)c1 + C = Cc1cccc(C(=O)OCS(C)(=O)=O)c1 + O=CO | exchange of groups with methane | 8.7 | 5.8 |
| CS(=O)(=O)COC(=O)c1cccc(C(F)(F)F)c1 + O[N+](=O)[O-] = CS(=O)(=O)COC(=O)c1cccc(C(F)(F)F)c1[N+](=O)[O-] + O | nitration of the aromatic ring with nitric acid | -17.8 | -15.8 |
| CS(=O)(=O)COC(=O)c1cccc(C(F)(F)F)c1 + ClCl = CS(=O)(=O)COC(=O)c1cc(Cl)cc(C(F)(F)F)c1 + Cl | chlorination of the aromatic ring | -27.4 | -26.8 |
| CS(=O)(=O)COC(=O)c1cccc(C(F)(F)F)c1 + ClCl = CS(=O)(=O)C(Cl)OC(=O)c1cccc(C(F)(F)F)c1 + Cl | chlorination of a saturated carbon | -25.4 | -25.0 |
| CS(=O)(=O)COC(=O)c1cccc(C(F)(F)F)c1 + C = Cc1cccc(C(=O)OCS(C)(=O)=O)c1 + FC(F)F | exchange of groups with methane | 3.8 | 1.0 |
| CS(=O)(=O)COC(=O)c1cccc(C(N)=O)c1 + ClCl = CS(=O)(=O)COC(=O)c1cc(C(N)=O)ccc1Cl + Cl | chlorination of the aromatic ring | -23.4 | -22.9 |
| CS(=O)(=O)COC(=O)c1cccc(C(N)=O)c1 + O[N+](=O)[O-] = CS(=O)(=O)COC(=O)c1cc(C(N)=O)ccc1[N+](=O)[O-] + O | nitration of the aromatic ring with nitric acid | -23.2 | -21.4 |
| CS(=O)(=O)COC(=O)c1cccc(C(N)=O)c1 + ClCl = NC(=O)c1cccc(C(=O)OCS(=O)(=O)CCl)c1 + Cl | chlorination of a saturated carbon | -22.6 | -21.5 |
| CS(=O)(=O)COC(=O)c1cccc(C(N)=O)c1 + O = CS(=O)(=O)COC(=O)c1cccc(C(=O)O)c1 + N | hydrolysis of the C(=O)-N bond | 0.7 | 0.8 |